Reaction energies, computed (isolated molecules, 298.15 K, from a machine-learned potential, ±3 kJ/mol):

reaction,type,ΔH (kJ/mol),ΔG (kJ/mol),log10 K
CSC(O)C(O)C=O + CN → CN=CC(O)C(O)SC + O,imine formation with methylamine,-29.3,-23.0,4.0
CSC(O)C(O)C=O → CSC=C(O)C=O + O,loss of water,3.8,-41.8,7.3
C[Si](C)(C)C(O)C(O)C=O + CN → CN=CC(O)C(O)[Si](C)(C)C + O,imine formation with methylamine,-25.5,-19.6,3.4
C[Si](C)(C)C(O)C(O)C=O + NO → C[Si](C)(C)C(O)C(O)C=NO + O,oxime formation,-46.8,-41.4,7.2
N#Cc1ccc(C(O)C(O)C=O)cc1 → N#Cc1ccc(C=C(O)C=O)cc1 + O,loss of water,-7.0,-54.3,9.5
N#Cc1ccc(C(O)C(O)C=O)cc1 + NO → N#Cc1ccc(C(O)C(O)C=NO)cc1 + O,oxime formation,-47.4,-42.4,7.4
NC(=O)C(O)C(O)C=O + [H][H] → NC(=O)C(O)C(O)CO,hydrogenation of the C=O bond,-75.0,-38.2,6.7
NC(=O)C(O)C(O)C=O → NC(=O)C=C(O)C=O + O,loss of water,7.2,-42.1,7.4
NCC(O)C(O)C=O + C → CC=O + NCC(O)CO,exchange of groups with methane,22.8,14.8,-2.6
NCC(O)C(O)C=O + NO → NCC(O)C(O)C=NO + O,oxime formation,-45.7,-38.2,6.7
O=CC(O)C(O)B(O)O + NO → ON=CC(O)C(O)B(O)O + O,oxime formation,-43.5,-36.0,6.3
O=CC(O)C(O)B(O)O + ClCl → O=CC(O)(Cl)C(O)B(O)O + Cl,chlorination of a saturated carbon,-133.6,-129.5,22.7